Conformers (calculated, isolated molecules, atoms numbered as in the SMILES, hydrogens last, ±0.004 eV)

CC(=O)N[C@@H](N)C(=O)OCC(F)(F)F

{"conformer": "1", "shape": "C1-C2-N4-C5 -180°; C2-N4-C5-N6 70°; N4-C5-N6-H20 49°; N4-C5-C7-O8 -25°; C5-C7-O9-C10 176°", "delta_e_ev": 0.000}
{"conformer": "2", "shape": "C1-C2-N4-C5 -178°; C2-N4-C5-N6 69°; N4-C5-N6-H20 -66°; N4-C5-C7-O8 -20°; C5-C7-O9-C10 174°", "delta_e_ev": 0.001}
{"conformer": "3", "shape": "C1-C2-N4-C5 -179°; C2-N4-C5-N6 -174°; N4-C5-N6-H20 79°; N4-C5-C7-O8 -48°; C5-C7-O9-C10 175°", "delta_e_ev": 0.036}
{"conformer": "4", "shape": "C1-C2-N4-C5 169°; C2-N4-C5-N6 145°; N4-C5-N6-H20 178°; N4-C5-C7-O8 3°; C5-C7-O9-C10 -178°", "delta_e_ev": 0.092}
{"conformer": "5", "shape": "C1-C2-N4-C5 174°; C2-N4-C5-N6 138°; N4-C5-N6-H20 -64°; N4-C5-C7-O8 3°; C5-C7-O9-C10 -178°", "delta_e_ev": 0.096}

COc1ccc([C@@](O)(C#N)CCN)cc1

{"conformer": "1", "shape": "C1-O2-C3-C4 -1°; C5-C6-C7-O8 20°; C6-C7-O8-H21 -160°; C6-C7-C11-C12 -176°; C7-C11-C12-N13 -61°; hydrogen bond O8-H···N13 1.87 Å", "delta_e_ev": 0.000}
{"conformer": "2", "shape": "C1-O2-C3-C4 -179°; C5-C6-C7-O8 22°; C6-C7-O8-H21 -159°; C6-C7-C11-C12 -177°; C7-C11-C12-N13 -62°; hydrogen bond O8-H···N13 1.87 Å", "delta_e_ev": 0.003}
{"conformer": "3", "shape": "C1-O2-C3-C4 178°; C5-C6-C7-O8 -171°; C6-C7-O8-H21 -89°; C6-C7-C11-C12 62°; C7-C11-C12-N13 65°; hydrogen bond O8-H···N13 1.86 Å", "delta_e_ev": 0.068}
{"conformer": "4", "shape": "C1-O2-C3-C4 0°; C5-C6-C7-O8 -160°; C6-C7-O8-H21 179°; C6-C7-C11-C12 157°; C7-C11-C12-N13 37°; hydrogen bond O8-H···N13 2.01 Å", "delta_e_ev": 0.135}
{"conformer": "5", "shape": "C1-O2-C3-C4 0°; C5-C6-C7-O8 -133°; C6-C7-O8-H21 52°; C6-C7-C11-C12 -59°; C7-C11-C12-N13 -179°", "delta_e_ev": 0.192}

Nc1ccc(O[C@@H]2CCC[C@@H]3CCO[C@@H]32)cc1[N+](=O)[O-]

{"conformer": "1", "shape": "H21-N1-C2-C3 21°; C4-C5-O6-C7 164°; C5-O6-C7-C8 -142°; C16-C17-N18-O19 8°; O6 on C7 axial; C12 on C11 axial; O14 on C15 equatorial; hydrogen bond N1-H···O20 1.94 Å", "delta_e_ev": 0.000}
{"conformer": "2", "shape": "H21-N1-C2-C3 -19°; C4-C5-O6-C7 -42°; C5-O6-C7-C8 -129°; C16-C17-N18-O19 -5°; O6 on C7 axial; C12 on C11 axial; O14 on C15 equatorial; hydrogen bond N1-H···O20 1.94 Å", "delta_e_ev": 0.010}
{"conformer": "3", "shape": "H21-N1-C2-C3 -164°; C4-C5-O6-C7 -30°; C5-O6-C7-C8 -136°; C16-C17-N18-O19 -4°; O6 on C7 axial; C12 on C11 axial; O14 on C15 equatorial; hydrogen bond N1-H···O20 1.94 Å", "delta_e_ev": 0.011}
{"conformer": "4", "shape": "H21-N1-C2-C3 -22°; C4-C5-O6-C7 16°; C5-O6-C7-C8 -167°; C16-C17-N18-O19 -5°; O6 on C7 equatorial; C12 on C11 equatorial; O14 on C15 axial; hydrogen bond N1-H···O20 1.94 Å", "delta_e_ev": 0.075}

Nc1ccc(O[C@@H]2CCC[C@H]3CCO[C@@H]32)cc1[N+](=O)[O-]

{"conformer": "1", "shape": "H21-N1-C2-C3 -21°; C4-C5-O6-C7 162°; C5-O6-C7-C8 -147°; C16-C17-N18-O19 -1°; O6 on C7 axial; C12 on C11 equatorial; O14 on C15 equatorial; hydrogen bond N1-H···O20 1.93 Å", "delta_e_ev": 0.000}
{"conformer": "2", "shape": "H21-N1-C2-C3 165°; C4-C5-O6-C7 -37°; C5-O6-C7-C8 -138°; C16-C17-N18-O19 -173°; O6 on C7 axial; C12 on C11 equatorial; O14 on C15 equatorial; hydrogen bond N1-H···O19 1.94 Å", "delta_e_ev": 0.010}
{"conformer": "3", "shape": "H21-N1-C2-C3 21°; C4-C5-O6-C7 -25°; C5-O6-C7-C8 -145°; C16-C17-N18-O19 -175°; O6 on C7 axial; C12 on C11 equatorial; O14 on C15 equatorial; hydrogen bond N1-H···O19 1.94 Å", "delta_e_ev": 0.013}
{"conformer": "4", "shape": "H21-N1-C2-C3 166°; C4-C5-O6-C7 -176°; C5-O6-C7-C8 -82°; C16-C17-N18-O19 4°; O6 on C7 axial; C12 on C11 equatorial; O14 on C15 equatorial; hydrogen bond N1-H···O20 1.94 Å", "delta_e_ev": 0.014}